Computed positions (Å) and forces (kcal/mol/Å, ±0.2), distorted molecules. Atoms in the order of the SMILES, hydrogens last

# CS[C@@H](CCl)c1ccccc1

Energy above the relaxed shape: 271.9 kcal/mol

atom x y z Fx Fy Fz
C1 -1.216 2.393 -0.909 595.0 340.4 274.2
S2 0.139 1.695 -1.665 57.7 15.6 -63.8
C3 -0.003 -0.159 -1.441 100.5 105.0 -61.7
C4 1.241 -0.635 -2.276 -140.3 -82.7 116.0
Cl5 1.076 -2.381 -2.274 3.6 -26.1 -11.6
C6 -0.086 -0.248 -0.081 255.4 37.0 40.1
C7 1.340 -0.041 0.763 -374.7 -224.3 154.4
C8 1.086 -0.366 2.153 69.1 3.0 -47.9
C9 -0.012 -1.159 2.754 59.7 97.2 -278.4
C10 -1.047 -1.299 1.940 -48.0 -62.5 -48.4
C11 -0.915 -0.975 0.459 -246.6 -129.2 129.1
H12 -0.968 2.189 0.283 -24.9 -1.8 -53.1
H13 -1.092 3.616 -0.621 -15.0 -75.2 -47.0
H14 -1.897 2.056 -1.048 -598.3 -264.5 -132.5
H15 -0.850 -0.286 -1.886 -114.7 -41.5 -66.1
H16 1.936 -0.472 -1.630 120.8 34.7 64.2
H17 1.183 -0.281 -3.157 6.3 59.4 -139.8
H18 1.947 0.521 0.495 234.9 205.2 -101.5
H19 2.007 -0.109 2.727 -24.4 -8.2 5.2
H20 -0.028 -1.218 3.644 -3.9 -35.4 267.2
H21 -1.893 -2.005 2.328 26.6 40.3 -25.9
H22 -1.936 -1.277 -0.129 61.2 13.6 27.2

# CC(=O)OCC(=N)c1ccc(C)cc1

Energy above the relaxed shape: 233.3 kcal/mol

atom x y z Fx Fy Fz
C1 -0.758 -5.231 -0.131 -0.6 -132.5 -124.2
C2 -0.445 -3.878 -0.735 51.5 -282.8 -334.7
O3 -0.026 -3.703 -1.985 -44.9 4.7 135.8
O4 -0.595 -3.258 0.203 10.2 333.0 180.8
C5 -0.207 -1.805 -0.391 21.7 8.7 184.2
C6 -0.230 -0.829 0.844 -23.8 102.8 -138.7
N7 -0.856 -0.905 1.876 -41.3 -174.0 100.6
C8 -0.259 0.676 0.475 141.5 -18.1 -49.1
C9 0.367 1.027 -0.761 -33.9 113.7 18.0
C10 0.510 2.664 -1.049 30.5 -130.2 9.5
C11 0.589 3.468 0.023 -64.4 -35.9 9.3
C12 0.799 4.917 -0.252 52.7 -120.3 -36.8
C13 0.013 2.865 1.294 85.3 177.2 -101.5
C14 -0.055 1.653 1.582 -113.9 -166.2 38.6
H15 0.117 -5.629 0.345 15.0 -3.4 -0.4
H16 -1.151 -6.213 -0.993 34.4 73.0 53.4
H17 -1.509 -5.313 0.566 -42.3 16.6 35.3
H18 -0.886 -1.505 -1.024 -85.8 23.5 -75.0
H19 0.727 -1.606 -0.712 74.7 -26.9 -39.5
H20 -0.911 -2.063 1.762 -21.4 66.1 52.5
H21 0.729 0.452 -1.615 -16.0 -8.1 10.6
H22 0.908 2.882 -2.038 -6.7 6.4 2.9
H23 0.066 5.440 0.032 -120.7 99.6 65.3
H24 1.718 5.182 0.038 73.9 35.9 37.3
H25 0.801 4.981 -1.281 2.7 7.2 -54.0
H26 -0.089 3.619 1.969 -9.4 39.0 55.5
H27 -0.596 1.466 2.583 30.8 -8.9 -35.7

# O=C(O)[C@@H](CF)c1ccccc1

Energy above the relaxed shape: 41.6 kcal/mol

atom x y z Fx Fy Fz
O1 -1.300 0.300 -2.593 -11.8 -99.2 122.1
C2 -1.441 -0.555 -1.549 -17.4 123.0 -164.9
O3 -2.641 -0.898 -1.159 -10.2 -20.4 21.5
C4 -0.338 -1.120 -0.827 40.7 10.9 64.0
C5 0.867 -1.447 -1.709 -33.3 122.2 -42.5
F6 0.514 -2.363 -2.611 0.5 -35.8 -16.5
C7 0.060 -0.075 0.339 -5.6 18.7 -70.5
C8 0.299 1.282 -0.036 7.8 -43.2 82.8
C9 0.700 2.166 1.002 -5.3 51.3 -109.3
C10 0.830 1.722 2.238 17.6 24.4 99.8
C11 0.540 0.412 2.589 26.3 24.3 38.2
C12 0.187 -0.472 1.652 -12.8 -48.0 -25.5
H13 -3.344 -0.569 -1.730 10.3 9.8 -5.7
H14 -0.679 -1.998 -0.282 0.2 -5.9 -4.1
H15 1.678 -1.672 -1.107 38.5 -23.8 20.3
H16 1.124 -0.418 -2.355 -11.8 -58.8 42.0
H17 0.233 1.566 -1.017 -6.7 17.0 -50.7
H18 0.928 3.250 0.694 -8.0 -41.7 17.0
H19 1.171 2.451 3.041 -11.0 -26.0 -23.8
H20 0.747 0.081 3.591 -4.8 0.0 5.9
H21 0.060 -1.518 1.907 -3.4 1.1 -0.1

# CC(=O)C/C=C/C=C\C=C/c1ccc(Cl)cc1

Energy above the relaxed shape: 12.0 kcal/mol

atom x y z Fx Fy Fz
C1 -0.283 -3.008 -4.144 -3.8 12.5 -10.1
C2 -1.108 -3.967 -3.330 46.4 14.1 14.3
O3 -2.062 -4.510 -3.770 -44.4 -23.5 -15.1
C4 -0.621 -4.216 -1.897 -37.3 76.3 -10.6
C5 -1.210 -3.079 -1.025 -9.1 -28.2 -10.3
C6 -0.495 -2.117 -0.422 -18.4 -32.4 -24.7
C7 -1.074 -1.094 0.339 -42.9 20.3 22.4
C8 -0.435 -0.074 0.931 23.5 27.0 17.5
C9 1.037 0.133 0.985 -34.5 -39.9 -25.7
C10 1.710 1.215 1.333 -15.7 28.3 17.1
C11 1.095 2.497 1.766 28.7 -7.0 -0.2
C12 1.759 3.217 2.782 -37.8 18.4 -3.9
C13 1.236 4.424 3.240 -12.0 -10.4 -30.7
C14 0.082 4.954 2.599 29.6 2.1 24.6
Cl15 -0.510 6.477 3.159 -3.4 2.4 -0.6
C16 -0.523 4.308 1.558 19.0 -40.0 -0.8
C17 -0.009 3.053 1.146 -14.1 9.0 -4.3
H18 0.688 -3.436 -4.388 1.2 -2.2 3.9
H19 -0.117 -2.105 -3.552 2.4 0.1 -2.7
H20 -0.779 -2.749 -5.093 2.0 -3.6 12.2
H21 -1.005 -5.121 -1.600 -17.5 -49.5 18.0
H22 0.417 -4.177 -1.861 43.4 -1.4 2.9
H23 -2.306 -3.124 -0.920 12.1 3.8 0.2
H24 0.532 -2.144 -0.597 38.1 3.4 -1.2
H25 -2.185 -1.142 0.470 24.7 1.6 -4.6
H26 -1.022 0.671 1.471 1.1 -6.9 -3.4
H27 1.610 -0.725 0.654 3.2 -0.6 3.1
H28 2.773 1.131 1.404 12.3 3.6 -0.6
H29 2.604 2.818 3.273 19.5 -10.0 6.1
H30 1.759 4.960 3.998 -0.4 9.2 10.4
H31 -1.389 4.684 1.102 -20.7 13.8 -12.1
H32 -0.483 2.505 0.321 4.8 10.0 8.9